Calculated positions (Å), relaxed molecules. Atoms in no particular order

atom x y z
C1 -0.127 0.966 1.027
O2 0.320 -1.830 -2.902
H3 0.081 -0.414 -1.155
H4 0.898 -3.679 -2.357
H5 0.060 -3.018 -0.066
H6 -0.734 0.365 2.830
F7 0.459 2.923 -0.950
C8 0.728 -2.341 -0.606
C9 0.643 -2.646 -2.074
C10 -0.775 2.607 -0.530
C11 0.254 -0.510 0.884
H12 -0.737 2.015 2.660
N13 -0.905 1.135 2.199
N14 0.386 -0.968 -0.370
F15 -1.057 3.447 0.471
O16 -0.872 1.321 -0.169
O17 0.463 -1.186 1.878
H18 1.738 -2.570 -0.257
H19 0.795 1.552 1.004
F20 -1.616 2.831 -1.520

Bonds of each atom but hydrogen, with their lengths:
C1: C11 1.531, N13 1.417, O16 1.453, H19 1.093
O2: C9 1.207
F7: C10 1.341
C8: H5 1.094, C9 1.502, N14 1.434, H18 1.093
C9: O2 1.207, H4 1.101, C8 1.502
C10: F7 1.341, F15 1.337, O16 1.339, F20 1.318
C11: C1 1.531, N14 1.342, O17 1.220
N13: C1 1.417, H6 1.010, H12 1.008
N14: H3 1.008, C8 1.434, C11 1.342
F15: C10 1.337
O16: C1 1.453, C10 1.339
O17: C11 1.220
F20: C10 1.318

Double bonds: O2=C9, C11=O17

SMILES: N[C@H](OC(F)(F)F)C(=O)NCC=O

Atoms in the order of the SMILES: N13, C1, O16, C10, F7, F20, F15, C11, O17, N14, C8, C9, O2

---

atom x y z
N1 1.493 -0.349 0.423
H2 2.049 -0.869 1.082
C3 -0.377 -1.948 -1.558
H4 -1.535 3.882 0.414
H5 0.684 -2.144 -1.396
O6 0.138 2.830 1.201
H7 0.576 3.287 -0.815
H8 -1.820 2.104 0.784
C9 0.103 2.535 -0.194
H10 0.041 0.926 -1.596
H11 -0.876 -2.883 -1.813
H12 -0.240 0.435 1.402
C13 0.063 0.008 0.444
P14 -1.183 -1.255 -0.064
H15 0.324 -2.826 1.078
C16 -0.733 -2.565 1.143
H17 -1.324 -3.457 0.944
H18 -0.494 -1.273 -2.405
H19 -0.963 -2.229 2.154
C20 0.400 1.120 -0.585
O21 2.933 1.091 -0.771
C22 -1.121 2.888 0.519
C23 1.867 0.688 -0.392

Bonds of each atom but hydrogen, with their lengths:
N1: H2 1.007, C13 1.474, C23 1.371
C3: H5 1.091, H11 1.090, P14 1.834, H18 1.089
O6: C9 1.426, C22 1.433
C9: O6 1.426, H7 1.084, C20 1.498, C22 1.460
C13: N1 1.474, H12 1.092, P14 1.845, C20 1.552
P14: C3 1.834, C13 1.845, C16 1.837
C16: P14 1.837, H15 1.091, H17 1.088, H19 1.090
C20: C9 1.498, H10 1.090, C13 1.552, C23 1.541
O21: C23 1.201
C22: H4 1.082, O6 1.433, H8 1.083, C9 1.460
C23: N1 1.371, C20 1.541, O21 1.201

Double bond: O21=C23

SMILES: CP(C)[C@H]1NC(=O)[C@@H]1[C@H]1CO1

Atoms in the order of the SMILES: C16, P14, C3, C13, N1, C23, O21, C20, C9, C22, O6